## Geometry (computed, gas phase, Å, at the energy minimum)

### CC[C@@H](C)Oc1cc(C(F)(F)F)c(CO)cc1NN, C12H17F3N2O2

36
CC[C@@H](C)Oc1cc(C(F)(F)F)c(CO)cc1NN C12H17F3N2O2
C -3.2971 -1.3167 -2.1354
C -2.2734 -0.5901 -2.9937
C -0.9045 -0.5061 -2.3472
C 0.1270 0.1212 -3.2644
O -1.0732 0.2935 -1.1696
C -0.1345 0.2316 -0.1865
C 0.9681 -0.5988 -0.1719
C 1.8470 -0.5884 0.9185
C 3.0293 -1.5073 0.8896
F 4.1839 -0.8575 1.1124
F 2.9532 -2.4699 1.8273
F 3.1604 -2.1332 -0.2853
C 1.6213 0.2525 2.0035
C 2.5516 0.3401 3.1961
O 1.8761 0.7094 4.3878
C 0.5034 1.0891 1.9752
C -0.3751 1.0999 0.9003
N -1.4622 1.9515 0.8205
N -2.0090 2.5186 1.9851
H -4.2632 -1.3615 -2.6347
H -3.4324 -0.8125 -1.1805
H -2.9774 -2.3392 -1.9324
H -2.6079 0.4263 -3.2119
H -2.1566 -1.0995 -3.9520
H -0.5956 -1.5111 -2.0431
H 1.0865 0.2453 -2.7669
H 0.2742 -0.5051 -4.1436
H -0.2205 1.1012 -3.5890
H 1.1657 -1.2648 -0.9952
H 3.2890 1.1233 3.0254
H 3.0941 -0.5931 3.3372
H 1.3058 -0.0200 4.6390
H 0.3359 1.7447 2.8168
H -2.1704 1.6572 0.1705
H -1.4477 3.3175 2.2479
H -1.9717 1.8517 2.7501

Rotational constants (GHz): 0.460, 0.252, 0.180

### CC[C@@H](C)Oc1ccc(F)cc1, C10H13FO

25
CC[C@@H](C)Oc1ccc(F)cc1 C10H13FO
C -2.0696 -2.1042 -1.2509
C -1.1104 -1.2724 -2.0876
C 0.0007 -0.6443 -1.2687
C 1.0041 0.0910 -2.1368
O -0.6403 0.2612 -0.3671
C 0.0269 0.6695 0.7461
C 1.2942 0.2356 1.1272
C 1.8690 0.7156 2.3044
C 1.1723 1.6189 3.0766
F 1.7308 2.0850 4.2097
C -0.0886 2.0648 2.7162
C -0.6575 1.5863 1.5479
H -1.5438 -2.9196 -0.7532
H -2.5434 -1.4925 -0.4861
H -2.8505 -2.5405 -1.8714
H -0.6489 -1.8902 -2.8604
H -1.6472 -0.4698 -2.5975
H 0.4942 -1.4295 -0.6869
H 1.5206 -0.6109 -2.7908
H 1.7470 0.6139 -1.5380
H 0.4857 0.8239 -2.7540
H 1.8510 -0.4662 0.5272
H 2.8516 0.3914 2.6130
H -0.6085 2.7722 3.3446
H -1.6396 1.9108 1.2364

Rotational constants (GHz): 2.312, 0.434, 0.404

### CC[C@@H](C)[P@@](CC#N)[C@@]12C[C@H]1CO[C@@H](Br)[C@@H]2C(N)=O, C13H20BrN2O2P

39
CC[C@@H](C)[P@@](CC#N)[C@@]12C[C@H]1CO[C@@H](Br)[C@@H]2C(N)=O C13H20BrN2O2P
C 0.8033 -1.6425 -3.1874
C 0.3066 -0.8634 -1.9738
C 1.1094 0.4174 -1.7322
C 1.0021 1.4151 -2.8876
P 0.8241 1.3308 -0.1352
C -0.8039 2.2008 -0.4165
C -1.8775 1.4935 -1.0983
N -2.7125 0.9031 -1.6413
C 0.4691 -0.0564 1.0279
C 1.8027 -0.7485 1.2732
C 1.1653 0.0185 2.3851
C 0.9623 1.3813 2.9599
O -0.4534 1.6688 2.6880
C -1.2824 0.5279 2.5879
Br -3.0953 1.2014 2.4785
C -0.9836 -0.3889 1.3474
C -1.1975 -1.8525 1.6895
N -1.7699 -2.5794 0.7007
O -0.8309 -2.3442 2.7439
H 0.2836 -2.5961 -3.2711
H 0.6364 -1.0963 -4.1143
H 1.8717 -1.8501 -3.1070
H -0.7479 -0.6214 -2.1069
H 0.3816 -1.5016 -1.0918
H 2.1634 0.1271 -1.6461
H 1.5260 2.3448 -2.6599
H 1.4410 1.0055 -3.7956
H -0.0407 1.6515 -3.1035
H -0.5639 3.0937 -0.9941
H -1.1525 2.5299 0.5634
H 2.6302 -0.3477 0.7015
H 1.8440 -1.8163 1.4429
H 0.7141 -0.7164 3.0429
H 1.5161 2.1819 2.4804
H 1.1152 1.4080 4.0390
H -1.2546 -0.0702 3.4972
H -1.6454 -0.1286 0.5267
H -1.9694 -3.5469 0.8813
H -2.1869 -2.1332 -0.0951

Rotational constants (GHz): 0.390, 0.227, 0.213

### CC[C@@H](C)[P@@](CC#N)[C@]12C[C@H]1CO[C@H](Br)[C@@H]2C(N)=O, C13H20BrN2O2P

39
CC[C@@H](C)[P@@](CC#N)[C@]12C[C@H]1CO[C@H](Br)[C@@H]2C(N)=O C13H20BrN2O2P
C 1.5783 -3.7731 0.9750
C 0.2929 -3.0775 0.5427
C 0.5209 -1.6442 0.0455
C 1.4816 -1.5963 -1.1445
P -1.0956 -0.9587 -0.5222
C -2.1357 -1.0478 1.0316
C -1.4672 -0.6408 2.2569
N -0.8880 -0.2956 3.1981
C -0.9301 0.8577 -0.6966
C -2.1108 1.3688 -1.5286
C -0.7379 1.3375 -2.1142
C -0.0152 2.6534 -2.2514
O -0.5461 3.6011 -1.3241
C -0.5651 3.2598 0.0067
Br 0.6864 4.4318 1.0190
C -0.3319 1.7775 0.3721
C 1.1535 1.4670 0.5875
N 1.5008 1.1926 1.8609
O 1.9580 1.4679 -0.3284
H 2.1014 -3.1834 1.7284
H 1.3587 -4.7486 1.4060
H 2.2549 -3.9259 0.1368
H -0.1941 -3.6585 -0.2467
H -0.3915 -3.0657 1.3940
H 0.9265 -1.0561 0.8703
H 2.4775 -1.9199 -0.8467
H 1.5776 -0.5855 -1.5360
H 1.1315 -2.2555 -1.9413
H -2.4911 -2.0708 1.1450
H -3.0075 -0.4134 0.8681
H -2.8197 0.6237 -1.8604
H -2.5311 2.3332 -1.2891
H -0.5167 0.5998 -2.8742
H -0.2015 3.0980 -3.2262
H 1.0535 2.5227 -2.0943
H -1.5192 3.5829 0.4122
H -0.8509 1.6414 1.3209
H 2.4700 1.0144 2.0525
H 0.8228 1.0859 2.5947

Rotational constants (GHz): 0.468, 0.194, 0.179

### CC[C@@H](C)c1[nH]ccc1C(=O)Nc1nncs1, C11H14N4OS

31
CC[C@@H](C)c1[nH]ccc1C(=O)Nc1nncs1 C11H14N4OS
C -2.6663 -1.2754 -0.1207
C -2.0949 -1.4514 -1.5197
C -0.6300 -1.0112 -1.6373
C -0.0992 -1.2521 -3.0496
C -0.4595 0.4174 -1.2262
N -0.9265 1.4415 -1.9941
C -0.6616 2.6560 -1.4090
C -0.0021 2.4156 -0.2377
C 0.1277 0.9953 -0.1113
C 0.7602 0.2516 0.9786
O 0.6173 -0.9444 1.1872
N 1.5660 1.0083 1.7990
C 2.2537 0.5104 2.8828
N 3.0247 1.2901 3.5861
N 3.6208 0.6176 4.6214
C 3.2726 -0.6313 4.6521
S 2.1797 -1.1274 3.4131
H -2.0521 -1.7957 0.6131
H -2.6917 -0.2230 0.1623
H -3.6816 -1.6647 -0.0624
H -2.1520 -2.5009 -1.8162
H -2.6982 -0.8943 -2.2444
H -0.0469 -1.6005 -0.9316
H -0.1623 -2.3109 -3.2972
H 0.9399 -0.9391 -3.1404
H -0.6831 -0.7102 -3.7969
H -1.3857 1.3196 -2.8778
H -0.9686 3.5770 -1.8696
H 0.3130 3.1726 0.4603
H 1.7438 1.9757 1.5883
H 3.6427 -1.3163 5.3978

Rotational constants (GHz): 0.883, 0.225, 0.197

### CC[C@@H](C)c1c(Br)oc(F)c1[N+](=O)[O-], C8H9BrFNO3

23
CC[C@@H](C)c1c(Br)oc(F)c1[N+](=O)[O-] C8H9BrFNO3
C 2.2860 -0.4404 -0.7398
C 0.9698 -0.1812 -1.4587
C 0.0725 0.8198 -0.7240
C -1.1824 1.1684 -1.5226
C -0.2383 0.3984 0.6841
C 0.1540 1.0722 1.7914
Br 1.1300 2.6240 2.0152
O -0.2515 0.4637 2.9576
C -0.9132 -0.6246 2.5820
F -1.3832 -1.3425 3.5491
C -0.9547 -0.7435 1.2285
N -1.6098 -1.8276 0.5589
O -2.1187 -2.6892 1.2623
O -1.6184 -1.8214 -0.6644
H 2.8378 0.4882 -0.5868
H 2.1226 -0.8924 0.2392
H 2.9178 -1.1158 -1.3139
H 0.4277 -1.1133 -1.6110
H 1.1685 0.2325 -2.4495
H 0.6537 1.7397 -0.6108
H -1.7865 1.9071 -0.9966
H -0.8929 1.5912 -2.4842
H -1.7907 0.2869 -1.7059

Rotational constants (GHz): 0.677, 0.401, 0.292